## Tautomeric equilibria, calculated (isolated molecules, 298.15 K, ±1.9 kJ/mol)

tautomer A	tautomer B	ΔH (A to B) (kJ/mol)	ΔG (A to B) (kJ/mol)	B at equilibrium (%)
C#CC1CC(=[N+]([O-])O)CO1	C#CC1CC([N+](=O)[O-])CO1	-47	-46	>99